Acidities, computed (isolated molecules, 298.15 K, ±2 kJ/mol):

c1ccc2n[nH]cc2c1

ion formed	atom	deprotonation enthalpy (kJ/mol)
c1ccc2n[n-]cc2c1	N	1436

c1ccc2n[nH]nc2c1

ion formed	atom	deprotonation enthalpy (kJ/mol)
c1ccc2n[n-]nc2c1	N	1403